Calculated geometry (isolated molecules, Å, at the energy minimum)

**CP(C)/N=C\C=C\c1ccc(C(F)(F)F)cc1, C12H13F3NP**

30
CP(C)/N=C\C=C\c1ccc(C(F)(F)F)cc1 C12H13F3NP
C 3.164 0.051 -2.181
P 1.891 0.849 -3.238
C 2.993 1.561 -4.506
N 1.626 2.297 -2.325
C 0.928 2.291 -1.252
C 0.265 1.152 -0.628
C -0.357 1.274 0.557
C -1.074 0.222 1.276
C -1.287 -1.054 0.733
C -1.969 -2.019 1.450
C -2.452 -1.729 2.726
C -3.177 -2.804 3.478
F -3.644 -2.376 4.653
F -2.381 -3.853 3.725
F -4.221 -3.272 2.781
C -2.256 -0.473 3.278
C -1.572 0.495 2.551
H 3.622 -0.766 -2.739
H 2.710 -0.361 -1.282
H 3.935 0.768 -1.896
H 3.413 0.756 -5.108
H 3.796 2.137 -4.047
H 2.415 2.212 -5.158
H 0.796 3.246 -0.738
H 0.274 0.212 -1.166
H -0.325 2.241 1.050
H -0.927 -1.289 -0.258
H -2.133 -2.999 1.022
H -2.636 -0.249 4.264
H -1.420 1.476 2.980

Rotational constants (GHz): 1.250, 0.122, 0.116

**CP(C)C(=S)CCl, C4H8ClPS**

15
CP(C)C(=S)CCl C4H8ClPS
C 0.049 2.160 -0.054
P -0.456 0.546 -0.746
C 1.183 -0.215 -1.092
C -0.924 -0.358 0.761
S -1.514 0.365 2.095
C -0.799 -1.862 0.747
Cl -1.392 -2.597 -0.772
H -0.829 2.690 0.305
H 0.756 2.051 0.767
H 0.500 2.739 -0.859
H 1.053 -1.241 -1.429
H 1.841 -0.189 -0.223
H 1.648 0.347 -1.901
H -1.366 -2.294 1.564
H 0.250 -2.141 0.837

Rotational constants (GHz): 1.751, 1.186, 0.790

**CC(C)c1cc2c(CO)cccc2cn1, C13H15NO**

30
CC(C)c1cc2c(CO)cccc2cn1 C13H15NO
C 1.257 2.904 1.777
C 0.647 2.593 0.412
C -0.355 3.673 0.010
C -0.013 1.238 0.426
C 0.421 0.211 -0.377
C -0.226 -1.046 -0.336
C 0.150 -2.159 -1.145
C 1.295 -2.052 -2.112
O 2.544 -1.814 -1.474
C -0.550 -3.336 -1.026
C -1.634 -3.472 -0.129
C -2.009 -2.412 0.652
C -1.310 -1.185 0.559
C -1.664 -0.060 1.344
N -1.058 1.100 1.293
H 2.008 2.163 2.051
H 1.730 3.886 1.766
H 0.480 2.902 2.540
H 1.447 2.558 -0.331
H 0.126 4.651 -0.000
H -1.179 3.698 0.722
H -0.766 3.481 -0.981
H 1.274 0.360 -1.025
H 1.152 -1.208 -2.786
H 1.337 -2.959 -2.721
H 2.652 -2.475 -0.786
H -0.266 -4.180 -1.642
H -2.161 -4.414 -0.068
H -2.837 -2.496 1.344
H -2.493 -0.149 2.040

Rotational constants (GHz): 0.993, 0.421, 0.322